## Electron affinities of radicals (calculated, gas phase, 298.15 K, from a machine-learned potential, ±2 kJ/mol)

radical: anion, electron affinity (kJ/mol)
O=C([CH]C=NO)n1ncnn1: O=C([CH-]C=NO)n1ncnn1, 291
CC#C[C](N)C(=O)NC: CC#C[C-](N)C(=O)NC, 101
CC#CC([NH])C(=O)NC: CC#CC([NH-])C(=O)NC, 165
CC#CC(N)C(=O)[N]C: CC#CC(N)C(=O)[N-]C, 274
C=CN(B([O])O)C(=O)O: C=CN(B([O-])O)C(=O)O, 342
C=CN(B(O)O)C([O])=O: C=CN(B(O)O)C(=O)[O-], 408
CC(C)(C)C1=CC=C(Cc2ccccc2)[N]1: CC(C)(C)c1ccc(Cc2ccccc2)[n-]1, 213